Conformers of O=[N+]([O-])c1cccc(S(=O)(=O)NCS)c1, computed (gas phase, atoms numbered as in the SMILES, hydrogens last, machine-learned potential, ±0.1 kcal/mol)

conformer: shape | relative energy (kcal/mol)
1: O1-N2-C4-C5 -3°; C7-C8-S9-O10 29°; C8-S9-N12-C13 -94°; S9-N12-C13-S14 -84°; N12-C13-S14-H22 68° | 0.00
2: O1-N2-C4-C5 1°; C7-C8-S9-O10 158°; C8-S9-N12-C13 -65°; S9-N12-C13-S14 -173°; N12-C13-S14-H22 65° | 0.67
3: O1-N2-C4-C5 -178°; C7-C8-S9-O10 -153°; C8-S9-N12-C13 -64°; S9-N12-C13-S14 -173°; N12-C13-S14-H22 65° | 0.75
4: O1-N2-C4-C5 -178°; C7-C8-S9-O10 3°; C8-S9-N12-C13 -85°; S9-N12-C13-S14 -178°; N12-C13-S14-H22 -64° | 1.49
5: O1-N2-C4-C5 -2°; C7-C8-S9-O10 139°; C8-S9-N12-C13 86°; S9-N12-C13-S14 -179°; N12-C13-S14-H22 64° | 1.51